Computed isomers (gas phase, 298.15 K)

**C6H10OS2 (±0.19 kcal/mol)**

isomer: relative enthalpy (kcal/mol)
- CS/C=C/C=C\[S@@](C)=O: 2.7
- CS/C=C\C=C/[S@@](C)=O: 2.5
- CS/C=C\C=C\[S@@](C)=O: 0.5
- CS/C=C/C=C/[S@@](C)=O: 0.0

**C9H14N2 (±0.5 kcal/mol)**

- C#C/C=C\N[C@@H](C=C)N(C)C: 85.4
- CCc1cccc(NCN)c1: 9.8
- CC(C)(C)c1cc(N)ccn1: 0.1
- CC(C)(C)c1ccc(N)nc1: 0.0

**C17H24N6 (±1 kcal/mol)**

- Cc1nc(/N=C/[C@@H]2CCNC[C@H](NN)CN2)cc2ccccc12: 11.0
- c1cnc2ncc(CC[C@@H]3CNCCC[C@@H]4NNC[C@@H]34)nc2c1: 6.5
- CCN1CCCc2ccc3c(c21)CCC[C@@H]3NCc1nnn[nH]1: 0.0

**C11H16N2O (±0.2 kcal/mol)**

- CCC/N=C(/Cc1ccncc1)OC: 3.8
- CCC/N=C(\Cc1ccncc1)OC: 0.0